Tautomeric equilibria, calculated (gas phase, 298.15 K, machine-learned potential, ±0.018 eV)

tautomer A: tautomer B, ΔH (A to B) (eV), ΔG (A to B) (eV)
[O-][O+]=C=[N+]([O-])O: O=[N+]([O-])C=[O+][O-], -1.732, -1.723
CC(CC=CO)C(=N)O: CC(CCC=O)C(N)=O, -0.913, -0.915
CC(CC=CO)C(N)=O: CC(CCC=O)C(N)=O, -0.256, -0.283
CC(CCC=O)C(=N)O: CC(CCC=O)C(N)=O, -0.587, -0.568
CC(CC=CO)=C(N)O: CC(CCC=O)C(N)=O, -1.332, -1.334